Reaction enthalpies from bond strengths, computed (isolated molecules, 298.15 K, bond dissociation enthalpies in kcal/mol, ±0.5 kcal/mol)

Nn1ccnn1 + ClCl (chlorine) → Nn1nncc1Cl + Cl (hydrogen chloride); broken C-H in Nn1ccnn1 122.1, Cl-Cl in ClCl (chlorine) 57.8; formed C-Cl in Nn1nncc1Cl 100.6, H-Cl in Cl (hydrogen chloride) 103.0; ΔH 179.9 - 203.6 = -23.7 kcal/mol

c1coc(-c2cnn[nH]2)c1 + Cl (hydrogen chloride) → Clc1ccco1 (2-chlorofuran) + c1c[nH]nn1; broken C-C in c1coc(-c2cnn[nH]2)c1 135.7, Cl-H in Cl (hydrogen chloride) 103.0; formed C-Cl in Clc1ccco1 (2-chlorofuran) 101.1, C-H in c1c[nH]nn1 121.4; ΔH 238.7 - 222.5 = 16.2 kcal/mol